**Interaction energies, calculated (isolated molecules, molecules kept rigid in the shapes that they have in contact, zero with the same shapes far apart, ±0.1 kcal/mol)**

**C[C@@H](Br)[C@@H]1CO1 and CO, O···H**

{"distance_angstrom": 1.52, "interaction_energy_kcal_per_mol": -1.0}
{"distance_angstrom": 1.72, "interaction_energy_kcal_per_mol": -5.3}
{"distance_angstrom": 1.92, "interaction_energy_kcal_per_mol": -6.2}
{"distance_angstrom": 2.12, "interaction_energy_kcal_per_mol": -5.7}
{"distance_angstrom": 2.32, "interaction_energy_kcal_per_mol": -4.9}
{"distance_angstrom": 2.62, "interaction_energy_kcal_per_mol": -3.5}
{"distance_angstrom": 2.92, "interaction_energy_kcal_per_mol": -2.5}
{"distance_angstrom": 3.42, "interaction_energy_kcal_per_mol": -1.4}
{"distance_angstrom": 3.92, "interaction_energy_kcal_per_mol": -0.8}
{"distance_angstrom": 4.92, "interaction_energy_kcal_per_mol": -0.3}
{"distance_angstrom": 5.92, "interaction_energy_kcal_per_mol": -0.2}
{"distance_angstrom": 7.92, "interaction_energy_kcal_per_mol": 0.0}

**Cl[C@@H]1CS1 and NC=O, Cl···H**

{"distance_angstrom": 2.13, "interaction_energy_kcal_per_mol": -2.5}
{"distance_angstrom": 2.33, "interaction_energy_kcal_per_mol": -5.5}
{"distance_angstrom": 2.53, "interaction_energy_kcal_per_mol": -6.2}
{"distance_angstrom": 2.73, "interaction_energy_kcal_per_mol": -5.8}
{"distance_angstrom": 2.93, "interaction_energy_kcal_per_mol": -5.1}
{"distance_angstrom": 3.23, "interaction_energy_kcal_per_mol": -3.9}
{"distance_angstrom": 3.53, "interaction_energy_kcal_per_mol": -3.0}
{"distance_angstrom": 4.03, "interaction_energy_kcal_per_mol": -1.9}
{"distance_angstrom": 4.53, "interaction_energy_kcal_per_mol": -1.2}
{"distance_angstrom": 5.53, "interaction_energy_kcal_per_mol": -0.6}
{"distance_angstrom": 6.53, "interaction_energy_kcal_per_mol": -0.3}
{"distance_angstrom": 8.53, "interaction_energy_kcal_per_mol": -0.1}

**[SiH3]c1ccco1 and C#N, C···C**

{"distance_angstrom": 2.89, "interaction_energy_kcal_per_mol": -1.7}
{"distance_angstrom": 3.09, "interaction_energy_kcal_per_mol": -3.4}
{"distance_angstrom": 3.29, "interaction_energy_kcal_per_mol": -3.8}
{"distance_angstrom": 3.49, "interaction_energy_kcal_per_mol": -3.6}
{"distance_angstrom": 3.69, "interaction_energy_kcal_per_mol": -3.2}
{"distance_angstrom": 3.99, "interaction_energy_kcal_per_mol": -2.4}
{"distance_angstrom": 4.29, "interaction_energy_kcal_per_mol": -1.8}
{"distance_angstrom": 4.79, "interaction_energy_kcal_per_mol": -1.1}
{"distance_angstrom": 5.29, "interaction_energy_kcal_per_mol": -0.7}
{"distance_angstrom": 6.29, "interaction_energy_kcal_per_mol": -0.3}
{"distance_angstrom": 7.29, "interaction_energy_kcal_per_mol": -0.1}
{"distance_angstrom": 9.29, "interaction_energy_kcal_per_mol": 0.0}

**COC(C)=N and C1CCOC1, H···O**

{"distance_angstrom": 1.66, "interaction_energy_kcal_per_mol": -2.0}
{"distance_angstrom": 1.86, "interaction_energy_kcal_per_mol": -4.9}
{"distance_angstrom": 2.06, "interaction_energy_kcal_per_mol": -5.5}
{"distance_angstrom": 2.26, "interaction_energy_kcal_per_mol": -5.2}
{"distance_angstrom": 2.46, "interaction_energy_kcal_per_mol": -4.5}
{"distance_angstrom": 2.76, "interaction_energy_kcal_per_mol": -3.4}
{"distance_angstrom": 3.06, "interaction_energy_kcal_per_mol": -2.5}
{"distance_angstrom": 3.56, "interaction_energy_kcal_per_mol": -1.5}
{"distance_angstrom": 4.06, "interaction_energy_kcal_per_mol": -1.0}
{"distance_angstrom": 5.06, "interaction_energy_kcal_per_mol": -0.4}
{"distance_angstrom": 6.06, "interaction_energy_kcal_per_mol": -0.2}
{"distance_angstrom": 8.06, "interaction_energy_kcal_per_mol": -0.1}

**C#CCP(C)C and CC(C)=O, C···C**

{"distance_angstrom": 3.02, "interaction_energy_kcal_per_mol": -2.7}
{"distance_angstrom": 3.22, "interaction_energy_kcal_per_mol": -4.7}
{"distance_angstrom": 3.42, "interaction_energy_kcal_per_mol": -5.2}
{"distance_angstrom": 3.62, "interaction_energy_kcal_per_mol": -4.9}
{"distance_angstrom": 3.82, "interaction_energy_kcal_per_mol": -4.4}
{"distance_angstrom": 4.12, "interaction_energy_kcal_per_mol": -3.4}
{"distance_angstrom": 4.42, "interaction_energy_kcal_per_mol": -2.6}
{"distance_angstrom": 4.92, "interaction_energy_kcal_per_mol": -1.6}
{"distance_angstrom": 5.42, "interaction_energy_kcal_per_mol": -1.0}
{"distance_angstrom": 6.42, "interaction_energy_kcal_per_mol": -0.4}
{"distance_angstrom": 7.42, "interaction_energy_kcal_per_mol": -0.2}
{"distance_angstrom": 9.42, "interaction_energy_kcal_per_mol": 0.0}

**C=NCC#CC and C#N, N···H**

{"distance_angstrom": 1.77, "interaction_energy_kcal_per_mol": -5.1}
{"distance_angstrom": 1.97, "interaction_energy_kcal_per_mol": -7.5}
{"distance_angstrom": 2.17, "interaction_energy_kcal_per_mol": -8.1}
{"distance_angstrom": 2.37, "interaction_energy_kcal_per_mol": -7.8}
{"distance_angstrom": 2.57, "interaction_energy_kcal_per_mol": -7.1}
{"distance_angstrom": 2.87, "interaction_energy_kcal_per_mol": -5.9}
{"distance_angstrom": 3.17, "interaction_energy_kcal_per_mol": -4.8}
{"distance_angstrom": 3.67, "interaction_energy_kcal_per_mol": -3.3}
{"distance_angstrom": 4.17, "interaction_energy_kcal_per_mol": -2.2}
{"distance_angstrom": 5.17, "interaction_energy_kcal_per_mol": -1.1}
{"distance_angstrom": 6.17, "interaction_energy_kcal_per_mol": -0.5}
{"distance_angstrom": 8.17, "interaction_energy_kcal_per_mol": -0.2}